**Torsional energies, computed (gas phase, the rest relaxed at each angle, atoms numbered as in the SMILES, hydrogens last, ±0.4 kJ/mol)**

**N#CC[C@@H](O)C#N**

C2-C3-C4-O5 angle (degrees)	energy (kJ/mol)
0	22.5
15	19.2
30	11.7
45	4.3
60	0.0
75	0.3
90	4.5
105	9.6
120	11.9
135	9.6
150	4.8
165	1.0
180	0.6
195	4.2
210	10.8
225	17.3
240	19.9
255	16.9
270	10.6
285	5.2
300	3.6
315	6.6
330	13.0
345	19.8

**C#C/C=C/[N+](=O)[O-]**

C3-C4-N5-O6 angle (degrees)	energy (kJ/mol)
0	0.0
15	1.1
30	4.4
45	9.5
60	15.7
75	21.3
90	23.8
105	21.5
120	15.6
135	9.3
150	4.2
165	1.0
180	0.0
195	1.0
210	4.2
225	9.3
240	15.6
255	21.5
270	23.8
285	21.3
300	15.7
315	9.5
330	4.4
345	1.1